Calculated enthalpies of homolysis (isolated molecules, 298.15 K, ±0.6 kcal/mol)

**COc1cccc(NC(=O)CC(N)=O)c1**

bond: radicals formed; enthalpy of homolysis (kcal/mol)
C-O: [CH3] + NC(=O)CC(=O)Nc1cccc([O])c1; 65.7
C-O: C[O] + NC(=O)CC(=O)Nc1c[c]ccc1; 102.4
C-N: COc1c[c]ccc1 + [NH]C(=O)CC(N)=O; 113.3
C-N: COc1cccc([NH])c1 + NC(=O)C[C]=O; 86.7
C-C: COc1cccc(N[C]=O)c1 + [CH2]C(N)=O; 86.6
C-C: [CH2]C(=O)Nc1cccc(OC)c1 + N[C]=O; 85.8
C-N: COc1cccc(NC(=O)C[C]=O)c1 + [NH2]; 101.8
C-H: [CH2]Oc1cccc(NC(=O)CC(N)=O)c1 + [H]; 97.8
C-H: COc1[c]ccc(NC(=O)CC(N)=O)c1 + [H]; 114.0
C-H: COc1c[c]cc(NC(=O)CC(N)=O)c1 + [H]; 112.7
C-H: COc1cc[c]c(NC(=O)CC(N)=O)c1 + [H]; 114.7
N-H: COc1cccc([N]C(=O)CC(N)=O)c1 + [H]; 97.4
C-H: COc1cccc(NC(=O)[CH]C(N)=O)c1 + [H]; 92.2
N-H: COc1cccc(NC(=O)CC([NH])=O)c1 + [H]; 114.4
C-H: COc1[c]c(NC(=O)CC(N)=O)ccc1 + [H]; 112.7

**COc1cccc(NC(=O)CC=O)c1**

C-O: [CH3] + [O]c1cccc(NC(=O)CC=O)c1; 66.3
C-O: C[O] + O=CCC(=O)Nc1c[c]ccc1; 102.4
C-N: COc1c[c]ccc1 + [NH]C(=O)CC=O; 113.1
C-N: COc1cccc([NH])c1 + O=[C]CC=O; 86.3
C-C: COc1cccc(N[C]=O)c1 + [CH2]C=O; 80.9
C-C: [CH2]C(=O)Nc1cccc(OC)c1 + [CH]=O; 80.0
C-H: [CH2]Oc1cccc(NC(=O)CC=O)c1 + [H]; 97.9
C-H: COc1[c]ccc(NC(=O)CC=O)c1 + [H]; 114.0
C-H: COc1c[c]cc(NC(=O)CC=O)c1 + [H]; 112.8
C-H: COc1cc[c]c(NC(=O)CC=O)c1 + [H]; 114.5
N-H: COc1cccc([N]C(=O)CC=O)c1 + [H]; 97.8
C-H: COc1cccc(NC(=O)[CH]C=O)c1 + [H]; 89.3
C-H: COc1cccc(NC(=O)C[C]=O)c1 + [H]; 90.5
C-H: COc1[c]c(NC(=O)CC=O)ccc1 + [H]; 112.6

**COc1cccc(NC(=O)CF)c1**

C-O: [CH3] + [O]c1cccc(NC(=O)CF)c1; 66.2
C-O: C[O] + O=C(CF)Nc1c[c]ccc1; 102.6
C-N: COc1c[c]ccc1 + [NH]C(=O)CF; 115.0
C-N: COc1cccc([NH])c1 + O=[C]CF; 87.2
C-C: COc1cccc(N[C]=O)c1 + [CH2]F; 88.9
C-F: [CH2]C(=O)Nc1cccc(OC)c1 + [F]; 108.2
C-H: [CH2]Oc1cccc(NC(=O)CF)c1 + [H]; 98.1
C-H: COc1[c]ccc(NC(=O)CF)c1 + [H]; 114.1
C-H: COc1c[c]cc(NC(=O)CF)c1 + [H]; 112.9
C-H: COc1cc[c]c(NC(=O)CF)c1 + [H]; 114.4
N-H: COc1cccc([N]C(=O)CF)c1 + [H]; 100.5
C-H: COc1cccc(NC(=O)[CH]F)c1 + [H]; 95.2
C-H: COc1[c]c(NC(=O)CF)ccc1 + [H]; 113.0

**COc1cccc(NC(=O)CN(C)C)c1**

C-O: [CH3] + CN(C)CC(=O)Nc1cccc([O])c1; 65.6
C-O: C[O] + CN(C)CC(=O)Nc1c[c]ccc1; 102.5
C-N: COc1c[c]ccc1 + CN(C)CC([NH])=O; 115.4
C-N: COc1cccc([NH])c1 + CN(C)C[C]=O; 85.8
C-C: COc1cccc(N[C]=O)c1 + [CH2]N(C)C; 82.2
C-N: [CH2]C(=O)Nc1cccc(OC)c1 + C[N]C; 78.5
C-N: C[N]CC(=O)Nc1cccc(OC)c1 + [CH3]; 78.3
C-H: [CH2]Oc1cccc(NC(=O)CN(C)C)c1 + [H]; 98.0
C-H: COc1[c]ccc(NC(=O)CN(C)C)c1 + [H]; 114.1
C-H: COc1c[c]cc(NC(=O)CN(C)C)c1 + [H]; 112.7
C-H: COc1cc[c]c(NC(=O)CN(C)C)c1 + [H]; 114.3
N-H: COc1cccc([N]C(=O)CN(C)C)c1 + [H]; 100.6
C-H: COc1cccc(NC(=O)[CH]N(C)C)c1 + [H]; 88.8
C-H: [CH2]N(C)CC(=O)Nc1cccc(OC)c1 + [H]; 95.1
C-H: COc1[c]c(NC(=O)CN(C)C)ccc1 + [H]; 112.9

**COc1cccc(NC(=O)CN)c1**

C-O: [CH3] + NCC(=O)Nc1cccc([O])c1; 65.5
C-O: C[O] + NCC(=O)Nc1c[c]ccc1; 102.5
C-N: COc1c[c]ccc1 + [NH]C(=O)CN; 113.0
C-N: COc1cccc([NH])c1 + NC[C]=O; 85.3
C-C: COc1cccc(N[C]=O)c1 + [CH2]N; 83.0
C-N: [CH2]C(=O)Nc1cccc(OC)c1 + [NH2]; 84.5
C-H: [CH2]Oc1cccc(NC(=O)CN)c1 + [H]; 97.9
C-H: COc1[c]ccc(NC(=O)CN)c1 + [H]; 114.1
C-H: COc1c[c]cc(NC(=O)CN)c1 + [H]; 112.7
C-H: COc1cc[c]c(NC(=O)CN)c1 + [H]; 114.3
N-H: COc1cccc([N]C(=O)CN)c1 + [H]; 98.0
C-H: COc1cccc(NC(=O)[CH]N)c1 + [H]; 85.5
N-H: COc1cccc(NC(=O)C[NH])c1 + [H]; 99.9
C-H: COc1[c]c(NC(=O)CN)ccc1 + [H]; 112.9

**COc1cccc(NC(=O)CO)c1**

C-O: [CH3] + [O]c1cccc(NC(=O)CO)c1; 65.8
C-O: C[O] + O=C(CO)Nc1c[c]ccc1; 102.6
C-N: COc1c[c]ccc1 + [NH]C(=O)CO; 111.5
C-N: COc1cccc([NH])c1 + O=[C]CO; 85.7
C-C: COc1cccc(N[C]=O)c1 + [CH2]O; 85.5
C-O: [CH2]C(=O)Nc1cccc(OC)c1 + [OH]; 91.3
C-H: [CH2]Oc1cccc(NC(=O)CO)c1 + [H]; 98.1
C-H: COc1[c]ccc(NC(=O)CO)c1 + [H]; 114.1
C-H: COc1c[c]cc(NC(=O)CO)c1 + [H]; 112.9
C-H: COc1cc[c]c(NC(=O)CO)c1 + [H]; 114.2
N-H: COc1cccc([N]C(=O)CO)c1 + [H]; 95.4
C-H: COc1cccc(NC(=O)[CH]O)c1 + [H]; 85.0
O-H: COc1cccc(NC(=O)C[O])c1 + [H]; 105.0
C-H: COc1[c]c(NC(=O)CO)ccc1 + [H]; 113.1

**COc1cccc(NC(=O)COC(C)=O)c1**

C-O: [CH3] + CC(=O)OCC(=O)Nc1cccc([O])c1; 65.9
C-O: C[O] + CC(=O)OCC(=O)Nc1c[c]ccc1; 102.5
C-N: COc1c[c]ccc1 + CC(=O)OCC([NH])=O; 112.0
C-N: COc1cccc([NH])c1 + CC(=O)OC[C]=O; 85.0
C-C: COc1cccc(N[C]=O)c1 + [CH2]OC(C)=O; 86.1
C-O: [CH2]C(=O)Nc1cccc(OC)c1 + CC([O])=O; 83.9
C-O: COc1cccc(NC(=O)C[O])c1 + C[C]=O; 97.7
C-C: COc1cccc(NC(=O)CO[C]=O)c1 + [CH3]; 95.1
C-H: [CH2]Oc1cccc(NC(=O)COC(C)=O)c1 + [H]; 97.9
C-H: COc1[c]ccc(NC(=O)COC(C)=O)c1 + [H]; 114.0
C-H: COc1c[c]cc(NC(=O)COC(C)=O)c1 + [H]; 112.8
C-H: COc1cc[c]c(NC(=O)COC(C)=O)c1 + [H]; 114.1
N-H: COc1cccc([N]C(=O)COC(C)=O)c1 + [H]; 95.5
C-H: COc1cccc(NC(=O)[CH]OC(C)=O)c1 + [H]; 92.3
C-H: [CH2]C(=O)OCC(=O)Nc1cccc(OC)c1 + [H]; 98.5
C-H: COc1[c]c(NC(=O)COC(C)=O)ccc1 + [H]; 112.8

**COc1cccc(NC(=O)C[N+](=O)[O-])c1**

C-O: [CH3] + [O]c1cccc(NC(=O)C[N+](=O)[O-])c1; 66.7
C-O: C[O] + O=C(C[N+](=O)[O-])Nc1c[c]ccc1; 102.7
C-N: COc1c[c]ccc1 + [NH]C(=O)C[N+](=O)[O-]; 113.6
C-N: COc1cccc([NH])c1 + O=[C]C[N+](=O)[O-]; 86.7
C-C: COc1cccc(N[C]=O)c1 + [CH2][N+](=O)[O-]; 85.0
C-H: [CH2]Oc1cccc(NC(=O)C[N+](=O)[O-])c1 + [H]; 98.1
C-H: COc1[c]ccc(NC(=O)C[N+](=O)[O-])c1 + [H]; 114.1
C-H: COc1c[c]cc(NC(=O)C[N+](=O)[O-])c1 + [H]; 113.1
C-H: COc1cc[c]c(NC(=O)C[N+](=O)[O-])c1 + [H]; 114.6
N-H: COc1cccc([N]C(=O)C[N+](=O)[O-])c1 + [H]; 96.4
C-H: COc1cccc(NC(=O)[CH][N+](=O)[O-])c1 + [H]; 95.1
C-H: COc1[c]c(NC(=O)C[N+](=O)[O-])ccc1 + [H]; 113.0
C-N: [CH2]C(=O)Nc1cccc(OC)c1 + O=[N+][O-]; 54.4